## Effects of one substituent (calculated, isolated molecules, 298.15 K, ±0.03 eV)

### Bond dissociation enthalpy

{"substituent": "carbamoyl", "molecule": "NC(=O)CC(=O)Cc1ccc(N)cc1", "product": "NC(=O)C[C]=O + [CH2]c1ccc(N)cc1", "bond_dissociation_enthalpy_ev": 3.160}
{"substituent": "4-pyridyl", "molecule": "Nc1ccc(CC(=O)Cc2ccncc2)cc1", "product": "[CH2]c1ccc(N)cc1 + O=[C]Cc1ccncc1", "bond_dissociation_enthalpy_ev": 3.192}
{"substituent": "4-fluorophenyl", "molecule": "Nc1ccc(CC(=O)Cc2ccc(F)cc2)cc1", "product": "[CH2]c1ccc(N)cc1 + O=[C]Cc1ccc(F)cc1", "bond_dissociation_enthalpy_ev": 3.168}
{"substituent": "2-thienyl", "molecule": "Nc1ccc(CC(=O)Cc2cccs2)cc1", "product": "[CH2]c1ccc(N)cc1 + O=[C]Cc1cccs1", "bond_dissociation_enthalpy_ev": 3.150}
{"substituent": "H", "molecule": "CC(=O)Cc1ccc(N)cc1", "product": "C[C]=O + [CH2]c1ccc(N)cc1", "bond_dissociation_enthalpy_ev": 3.058}

### Hydrolysis of the C(=O)-N bond with O

{"substituent": "cyanomethyl", "molecule": "CC(C)(C)CN(C=O)CCC#N", "product": "CC(C)(C)CNCCC#N + O=CO", "reaction_enthalpy_ev": 0.386}
{"substituent": "methoxycarbonyl", "molecule": "COC(=O)CN(C=O)CC(C)(C)C", "product": "COC(=O)CNCC(C)(C)C + O=CO", "reaction_enthalpy_ev": 0.337}
{"substituent": "chloromethyl", "molecule": "CC(C)(C)CN(C=O)CCCl", "product": "CC(C)(C)CNCCCl + O=CO", "reaction_enthalpy_ev": 0.381}
{"substituent": "carboxymethyl", "molecule": "CC(C)(C)CN(C=O)CCC(=O)O", "product": "CC(C)(C)CNCCC(=O)O + O=CO", "reaction_enthalpy_ev": 0.367}
{"substituent": "H", "molecule": "CN(C=O)CC(C)(C)C", "product": "CNCC(C)(C)C + O=CO", "reaction_enthalpy_ev": 0.392}

### Proton affinity

{"substituent": "amino", "molecule": "NCNC(=O)c1cccc(S)c1", "product": "NCNC(=[OH+])c1cccc(S)c1", "proton_affinity_ev": 9.432}
{"substituent": "hydroxymethyl", "molecule": "O=C(NCCO)c1cccc(S)c1", "product": "OCCNC(=[OH+])c1cccc(S)c1", "proton_affinity_ev": 9.694}
{"substituent": "acetamido", "molecule": "CC(=O)NCNC(=O)c1cccc(S)c1", "product": "CC(=O)NCNC(=[OH+])c1cccc(S)c1", "proton_affinity_ev": 9.794}
{"substituent": "cyclopropyl", "molecule": "O=C(NCC1CC1)c1cccc(S)c1", "product": "[OH+]=C(NCC1CC1)c1cccc(S)c1", "proton_affinity_ev": 9.535}
{"substituent": "dimethylamino", "molecule": "CN(C)CNC(=O)c1cccc(S)c1", "product": "CN(C)CNC(=[OH+])c1cccc(S)c1", "proton_affinity_ev": 9.467}